**Geometry and vibrations, computed (isolated molecules, Å, at the energy minimum)**

**O=C(Nc1nnsn1)N[C@H]1CCCCC[C@H](/C=N\O)C1, C11H18N6O2S**

Harmonic vibrations (cm^-1): 11, 17, 41, 46, 65, 78, 97, 109, 155, 196, 205, 219, 241, 259, 274, 281, 312, 352, 364, 403, 410, 436, 448, 478, 503, 536, 543, 574, 582, 595, 655, 672, 696, 742, 747, 772, 783, 791, 841, 851, 880, 889, 897, 906, 907, 926, 946, 986, 1000, 1010, 1044, 1060, 1100, 1118, 1126, 1140, 1153, 1168, 1197, 1205, 1237, 1252, 1268, 1280, 1295, 1306, 1311, 1330, 1344, 1353, 1370, 1374, 1380, 1388, 1394, 1399, 1405, 1410, 1420, 1433, 1488, 1490, 1492, 1498, 1510, 1520, 1581, 1596, 1704, 1767, 3018, 3019, 3022, 3026, 3035, 3057, 3059, 3064, 3068, 3073, 3078, 3083, 3104, 3131, 3153, 3544, 3636, 3842
Zero-point energy: 817 kJ/mol
Entropy at 298.15 K (vibrations below 60 cm^-1 counted as 60): 591.8 J/(mol K)
Rotational constants (GHz): 0.576, 0.178, 0.166

38
C11H18N6O2S
N 2.30 -0.48 -1.63
C -0.54 3.36 -0.56
N -0.61 -1.53 0.43
N 1.51 -3.13 1.27
C 0.41 2.52 -1.41
H -1.14 -0.28 -1.82
C 1.32 0.26 -1.95
H 1.43 2.91 -1.31
C -0.99 0.44 -1.01
H -2.38 -0.49 0.31
C 0.88 -4.06 0.48
C -0.51 3.10 0.95
C -1.04 -2.59 -0.27
H 0.14 2.63 -2.47
O 2.50 -0.51 -0.24
H -0.29 4.41 -0.73
O -2.05 -2.62 -0.95
H -0.77 4.04 1.44
C 0.43 1.04 -1.04
H 3.24 -1.12 -0.15
H -0.66 -4.52 -0.75
H 1.13 0.30 -3.02
N 1.43 -5.26 0.39
H -1.66 2.32 2.56
N -0.27 -3.77 -0.19
C -0.99 0.58 1.55
N 2.59 -3.63 1.79
H -1.46 0.07 2.40
H 0.31 -1.56 0.86
H 0.86 0.97 -0.04
H 0.08 0.55 1.75
H -1.57 3.25 -0.91
C -1.31 -0.26 0.31
H -1.73 1.22 -1.17
C -1.46 2.04 1.52
H -2.43 2.11 1.01
H 0.52 2.88 1.28
S 2.76 -5.19 1.31

**O=C(Nc1nnsn1)N[C@H]1CCCCC[C@@H](/C=N/O)C1, C11H18N6O2S**

Harmonic vibrations (cm^-1): 13, 30, 34, 55, 72, 77, 91, 106, 165, 180, 197, 207, 242, 262, 273, 283, 288, 326, 373, 391, 401, 427, 439, 456, 473, 512, 519, 546, 572, 598, 623, 634, 685, 745, 750, 754, 769, 787, 834, 854, 862, 886, 890, 919, 954, 960, 973, 999, 1011, 1027, 1046, 1074, 1106, 1112, 1126, 1141, 1155, 1165, 1187, 1192, 1232, 1255, 1264, 1276, 1283, 1288, 1308, 1322, 1327, 1334, 1367, 1372, 1381, 1394, 1402, 1404, 1414, 1418, 1444, 1486, 1490, 1494, 1500, 1501, 1507, 1528, 1581, 1602, 1704, 1778, 3007, 3018, 3028, 3042, 3043, 3049, 3051, 3055, 3066, 3068, 3073, 3083, 3095, 3101, 3103, 3573, 3633, 3847
Zero-point energy: 816 kJ/mol
Entropy at 298.15 K (vibrations below 60 cm^-1 counted as 60): 598.1 J/(mol K)
Rotational constants (GHz): 0.533, 0.145, 0.123

38
C11H18N6O2S
C 1.15 0.96 -1.04
H -1.17 -1.53 -0.33
C 2.00 0.66 1.40
C -2.50 0.96 -1.07
H 1.49 -2.08 1.82
C -0.18 0.21 -0.99
S -2.61 4.57 1.78
N -4.46 3.67 0.52
H 3.34 -0.41 0.08
H 1.09 0.36 1.94
C 1.65 1.60 0.25
C -0.24 -1.02 -0.08
H 3.55 -0.78 1.76
N 0.69 -4.14 -1.28
H 2.58 1.23 2.12
N -4.20 4.62 1.35
O 0.14 -5.42 -1.11
N -2.22 3.29 0.87
H -0.15 -3.78 0.55
H 1.05 1.74 -1.80
O -2.86 0.08 -1.83
H -4.38 1.73 -0.98
C -3.33 2.93 0.25
C 1.99 -1.89 0.87
C 0.44 -3.40 -0.28
H -0.41 -0.13 -2.01
N -1.24 1.14 -0.64
H 2.70 -2.71 0.73
N -3.46 1.89 -0.61
C 0.95 -1.99 -0.25
H 1.90 0.27 -1.42
H 0.94 2.35 0.60
H 0.38 -5.86 -1.92
C 2.79 -0.59 1.00
H -1.07 1.87 0.04
H 1.43 -1.82 -1.21
H 2.55 2.16 -0.01
H -0.32 -0.70 0.96

**CC(=O)Nc1cnccc1F, C7H7FN2O**

Harmonic vibrations (cm^-1): 28, 45, 80, 159, 201, 266, 302, 336, 450, 466, 530, 537, 578, 588, 631, 684, 752, 825, 836, 856, 948, 975, 984, 1019, 1058, 1060, 1183, 1220, 1252, 1274, 1313, 1342, 1406, 1454, 1477, 1498, 1512, 1568, 1629, 1665, 1771, 3057, 3133, 3167, 3187, 3225, 3251, 3642
Zero-point energy: 355 kJ/mol
Entropy at 298.15 K (vibrations below 60 cm^-1 counted as 60): 414.2 J/(mol K)
Rotational constants (GHz): 2.125, 0.782, 0.574

18
C7H7FN2O
H 0.12 0.98 -1.39
H 2.42 -2.61 2.37
C -1.70 1.00 -0.47
F 2.15 0.07 -1.22
C -2.18 1.93 -1.56
C 1.85 -1.95 1.74
O -2.42 0.62 0.43
H -1.18 -0.75 1.66
H -1.37 2.51 -2.00
H 3.46 -1.56 0.34
C 0.32 -0.27 0.21
C 2.44 -1.37 0.62
H -2.92 2.60 -1.13
N -0.39 0.60 -0.61
H -2.65 1.35 -2.34
C -0.16 -0.91 1.36
N 0.58 -1.73 2.10
C 1.65 -0.53 -0.13

**CSc1ccc2cccc(O)c2c1, C11H10OS**

Harmonic vibrations (cm^-1): 52, 91, 142, 160, 207, 249, 262, 306, 337, 354, 382, 423, 490, 509, 527, 535, 576, 644, 661, 731, 747, 753, 792, 833, 863, 878, 887, 897, 970, 975, 982, 992, 1060, 1085, 1122, 1168, 1180, 1208, 1261, 1271, 1307, 1355, 1376, 1413, 1425, 1472, 1476, 1494, 1505, 1548, 1626, 1640, 1678, 3046, 3136, 3150, 3169, 3175, 3185, 3192, 3205, 3232, 3843
Zero-point energy: 474 kJ/mol
Entropy at 298.15 K (vibrations below 60 cm^-1 counted as 60): 436.1 J/(mol K)
Rotational constants (GHz): 1.415, 0.478, 0.358

23
C11H10OS
H 0.72 1.99 -3.05
C -0.08 -0.46 -2.21
H -0.72 -2.48 -2.26
C 0.66 1.90 -1.98
H 1.13 3.69 0.87
C 0.25 0.67 -1.41
C -1.03 -3.12 2.13
S -1.06 -3.34 0.36
C 0.49 1.66 0.80
H -0.02 -0.37 -3.28
C -0.55 -1.77 -0.23
H 1.28 3.90 -1.60
H -0.30 -0.76 1.65
H -1.74 -2.35 2.45
C -0.47 -1.64 -1.64
H -1.32 -4.07 2.56
H -0.03 -2.87 2.48
C 0.88 2.84 0.23
C 0.16 0.53 -0.00
H 0.63 2.30 2.59
O 0.39 1.48 2.15
C 0.97 2.96 -1.17
C -0.24 -0.69 0.57

**O=C(Nc1nnon1)[C@H]1CSc2ccncc2C1, C10H9N5O2S**

Harmonic vibrations (cm^-1): 24, 39, 58, 83, 102, 112, 164, 183, 242, 251, 291, 340, 348, 377, 405, 427, 439, 496, 530, 592, 606, 636, 642, 703, 724, 742, 757, 781, 796, 827, 836, 863, 874, 910, 925, 944, 971, 992, 1037, 1052, 1076, 1112, 1121, 1126, 1160, 1207, 1215, 1218, 1262, 1269, 1279, 1287, 1297, 1343, 1374, 1420, 1428, 1441, 1475, 1492, 1510, 1551, 1595, 1624, 1650, 1776, 3027, 3074, 3080, 3092, 3134, 3147, 3177, 3195, 3596
Zero-point energy: 514 kJ/mol
Entropy at 298.15 K (vibrations below 60 cm^-1 counted as 60): 512.6 J/(mol K)
Rotational constants (GHz): 0.602, 0.260, 0.204

27
C10H9N5O2S
C 2.19 0.67 0.44
C 0.91 -0.44 2.25
N -2.50 -0.34 3.70
H 0.11 1.01 0.89
C 0.81 0.18 0.87
N -2.02 0.39 1.66
H -0.45 0.78 -5.10
H -0.12 -1.01 3.89
C 0.31 -0.88 -0.11
C -0.27 0.47 -4.08
H -0.66 -1.27 0.21
N -0.26 -0.58 2.99
O -3.34 0.58 1.96
N -0.99 -0.56 -3.63
H 2.87 -0.17 0.32
S 2.09 1.63 -1.08
C -1.54 -0.16 2.73
H 1.02 -1.72 -0.10
H 2.61 1.35 1.18
H -1.36 -1.76 -2.00
C -0.76 -0.93 -2.37
H 1.23 1.96 -3.74
C 0.17 -0.35 -1.51
C 0.68 1.14 -3.32
O 1.95 -0.84 2.73
C 0.91 0.72 -2.01
N -3.58 0.12 3.23